Conformers (calculated, gas phase, atoms numbered as in the SMILES, hydrogens last, ±0.1 kcal/mol)

S[C@H]1CN(C2CC2)CCO1:

conformer: shape | ΔE (kcal/mol)
1: H11-S1-C2-C3 -57°; C3-N4-C5-C6 -153°; S1 on C2 equatorial; C5 on N4 equatorial | 0.00
2: H11-S1-C2-C3 172°; C3-N4-C5-C6 -152°; S1 on C2 equatorial; C5 on N4 equatorial | 0.50
3: H11-S1-C2-C3 70°; C3-N4-C5-C6 -153°; S1 on C2 equatorial; C5 on N4 equatorial | 1.90
4: H11-S1-C2-C3 -56°; C3-N4-C5-C6 147°; S1 on C2 equatorial; C5 on N4 equatorial | 4.14
5: H11-S1-C2-C3 64°; C3-N4-C5-C6 150°; S1 on C2 equatorial; C5 on N4 axial | 4.74

C1CC[C@]23CSCC[C@H]2CO[C@H]3C1:

1: C5 on C4 axial; C9 on C4 equatorial; O11 on C12 equatorial; C3 on C4 axial; C12 on C4 equatorial; C10 on C9 axial | 0.00
2: differs in other angles | 2.82
3: differs in other angles | 4.99

C1CC[C@]23CSCC[C@@H]2CO[C@H]3C1:

1: C5 on C4 axial; C9 on C4 equatorial; O11 on C12 equatorial; C3 on C4 axial; C12 on C4 equatorial; C10 on C9 equatorial | 0.00
2: differs in other angles | 1.17

CS(=O)(=O)[C@H]1C[C@H]2NCC[C@H]2CN1:

1: C1-S2-C5-C6 -57°; S2 on C5 equatorial; N8 on C7 equatorial; C10 on C11 axial | 0.00
2: C1-S2-C5-C6 66°; S2 on C5 axial; N8 on C7 axial; C10 on C11 equatorial; hydrogen bond N8-H···O3 2.03 Å | 0.63
3: C1-S2-C5-C6 -65° | 1.59
4: C1-S2-C5-C6 -179° | 2.32
5: C1-S2-C5-C6 67° | 2.53

CN(C)c1ccc2nc(CN)[nH]c2c1:

1: C1-N2-C4-C5 -173°; N8-C9-C10-N11 151°; C9-C10-N11-H25 167° | 0.00
2: C1-N2-C4-C5 5°; N8-C9-C10-N11 152°; C9-C10-N11-H25 166° | 0.75
3: C1-N2-C4-C5 -173°; N8-C9-C10-N11 4°; C9-C10-N11-H25 -54° | 1.73
4: C1-N2-C4-C5 -37°; N8-C9-C10-N11 -1°; C9-C10-N11-H25 -58° | 1.88
5: C1-N2-C4-C5 164°; N8-C9-C10-N11 -67°; C9-C10-N11-H25 -60° | 2.56

NC(=O)c1onnc1/N=C/[C@H]1CCSc2cnoc2C1:

1: H21-N1-C2-O3 -179°; N1-C2-C4-O5 180°; N7-C8-N9-C10 -1°; N9-C10-C11-C12 -121°; hydrogen bond N1-H···N9 2.15 Å | 0.00
2: H21-N1-C2-O3 180°; N1-C2-C4-O5 -179°; N7-C8-N9-C10 1°; N9-C10-C11-C12 114°; hydrogen bond N1-H···N9 2.14 Å | 0.12
3: H21-N1-C2-O3 -178°; N1-C2-C4-O5 179°; N7-C8-N9-C10 12°; N9-C10-C11-C12 -111°; hydrogen bond N1-H···N9 2.22 Å | 0.54
4: H21-N1-C2-O3 -1°; N1-C2-C4-O5 179°; N7-C8-N9-C10 4°; N9-C10-C11-C12 114°; hydrogen bond N1-H···N9 2.14 Å | 0.94